# Geometry and vibrations (computed, isolated molecules, Å, at the energy minimum)

## C=C[C@@H](N)S/C=C/N(C)C, C7H14N2S

24
C7H14N2S
C -1.984 -1.664 0.828
C -0.853 -2.328 0.592
C -0.274 -2.583 -0.761
N -1.116 -2.096 -1.821
S 1.474 -1.932 -0.791
C 1.175 -0.206 -0.793
C 1.171 0.487 0.365
N 1.060 1.845 0.511
C 0.739 2.622 -0.662
C 0.474 2.322 1.747
H -2.603 -1.298 0.022
H -2.325 -1.499 1.840
H -0.261 -2.700 1.419
H -0.115 -3.654 -0.895
H -1.186 -1.087 -1.753
H -0.688 -2.301 -2.714
H 1.042 0.282 -1.749
H 1.298 -0.052 1.295
H 1.469 2.428 -1.446
H 0.776 3.679 -0.408
H -0.260 2.387 -1.051
H 0.772 3.356 1.916
H -0.621 2.272 1.732
H 0.835 1.718 2.576

Harmonic vibrations (cm^-1): 30, 48, 72, 94, 148, 174, 220, 226, 254, 293, 316, 328, 338, 362, 430, 458, 510, 540, 631, 734, 782, 857, 902, 903, 906, 933, 976, 1019, 1045, 1088, 1119, 1129, 1143, 1171, 1208, 1229, 1258, 1316, 1325, 1352, 1394, 1404, 1449, 1454, 1471, 1492, 1497, 1514, 1528, 1655, 1660, 1686, 2980, 2991, 3061, 3088, 3088, 3134, 3136, 3153, 3174, 3175, 3182, 3246, 3486, 3580
Zero-point energy: 541.6 kJ/mol
Entropy at 298.15 K (vibrations below 60 cm^-1 counted as 60): 463.1 J/(mol K)
Rotational constants (GHz): 1.619, 0.661, 0.576

## CS(=O)(=O)NC(=O)NC(N)=O, C3H7N3O4S

18
C3H7N3O4S
C -1.433 -2.125 0.088
S -1.911 -0.581 0.784
O -2.742 -0.819 1.911
O -2.318 0.268 -0.288
N -0.515 0.044 1.407
C 0.614 0.546 0.745
O 1.657 0.645 1.359
N 0.417 0.884 -0.559
C 1.375 1.384 -1.474
N 2.637 1.461 -1.014
O 1.010 1.678 -2.590
H -0.681 -1.946 -0.677
H -1.053 -2.766 0.877
H -2.329 -2.551 -0.357
H -0.339 -0.192 2.373
H -0.529 0.894 -0.918
H 2.829 1.300 -0.039
H 3.310 1.876 -1.629

Harmonic vibrations (cm^-1): 45, 56, 94, 128, 134, 226, 260, 289, 311, 356, 358, 399, 453, 524, 528, 541, 579, 640, 680, 712, 772, 780, 789, 911, 966, 988, 992, 1071, 1146, 1188, 1274, 1365, 1369, 1394, 1438, 1462, 1471, 1550, 1610, 1776, 1814, 3063, 3168, 3180, 3541, 3560, 3599, 3732
Zero-point energy: 342.6 kJ/mol
Entropy at 298.15 K (vibrations below 60 cm^-1 counted as 60): 442.1 J/(mol K)
Rotational constants (GHz): 1.988, 0.581, 0.503

## C=CC[C@@H]1COC(=O)[C@H]1[S@](C)=O, C8H12O3S

24
C8H12O3S
C -0.019 -2.707 -0.111
C -1.153 -2.216 -0.613
C -1.775 -0.893 -0.274
C -0.924 0.025 0.597
C -1.655 1.327 0.931
O -1.318 2.258 -0.114
C -0.188 1.876 -0.740
O 0.335 2.528 -1.598
C 0.285 0.553 -0.169
S 1.673 0.865 0.989
C 2.914 1.112 -0.277
O 1.957 -0.436 1.639
H 0.596 -2.168 0.599
H 0.326 -3.686 -0.414
H -1.710 -2.814 -1.326
H -2.040 -0.371 -1.200
H -2.723 -1.077 0.240
H -0.621 -0.496 1.505
H -2.737 1.222 0.933
H -1.328 1.752 1.879
H 0.649 -0.114 -0.948
H 2.594 1.919 -0.934
H 3.840 1.365 0.231
H 3.024 0.176 -0.824

Harmonic vibrations (cm^-1): 58, 67, 101, 134, 141, 167, 194, 210, 226, 255, 296, 335, 370, 396, 513, 556, 572, 623, 677, 705, 759, 814, 866, 902, 940, 955, 965, 969, 978, 1016, 1036, 1053, 1065, 1098, 1112, 1160, 1181, 1201, 1233, 1254, 1275, 1314, 1337, 1338, 1356, 1410, 1415, 1459, 1471, 1473, 1484, 1528, 1693, 1828, 3010, 3044, 3045, 3070, 3089, 3113, 3136, 3140, 3153, 3154, 3163, 3234
Zero-point energy: 507.7 kJ/mol
Entropy at 298.15 K (vibrations below 60 cm^-1 counted as 60): 461.7 J/(mol K)
Rotational constants (GHz): 0.938, 0.809, 0.559

## N#CC[C@@H]1NC(=O)[C@@H]1CO, C6H8N2O2

18
C6H8N2O2
N 1.171 -0.652 -3.636
C 0.669 -0.146 -2.726
C 0.081 0.450 -1.527
C 0.941 0.126 -0.311
N 0.991 -1.293 0.035
C 0.378 -1.160 1.247
O -0.006 -1.946 2.074
C 0.304 0.368 1.090
C -1.100 0.930 1.213
O -2.076 0.098 0.610
H 0.021 1.530 -1.665
H -0.928 0.066 -1.388
H 1.930 0.567 -0.427
H 1.291 -2.103 -0.484
H 0.983 0.886 1.765
H -1.322 1.081 2.271
H -1.174 1.898 0.718
H -2.152 -0.700 1.141

Harmonic vibrations (cm^-1): 56, 84, 102, 122, 181, 203, 312, 369, 402, 407, 427, 505, 554, 568, 704, 774, 818, 873, 916, 971, 991, 1023, 1045, 1119, 1131, 1177, 1206, 1243, 1253, 1284, 1337, 1340, 1391, 1405, 1417, 1427, 1481, 1509, 1849, 2298, 3044, 3068, 3072, 3099, 3100, 3130, 3615, 3809
Zero-point energy: 372.1 kJ/mol
Entropy at 298.15 K (vibrations below 60 cm^-1 counted as 60): 411.3 J/(mol K)
Rotational constants (GHz): 2.230, 0.935, 0.774

## N#CC[C@@H]1NC(=O)[C@H]1CO, C6H8N2O2

18
C6H8N2O2
N 0.822 3.807 1.097
C 0.841 2.659 1.229
C 0.828 1.201 1.340
C 0.221 0.570 0.097
N -1.208 0.846 -0.081
C -1.569 -0.473 -0.162
O -2.585 -1.031 -0.481
C -0.144 -0.933 0.187
C 0.455 -1.859 -0.851
O 0.261 -1.366 -2.164
H 1.850 0.849 1.479
H 0.246 0.922 2.218
H 0.807 0.801 -0.792
H -1.667 1.659 -0.462
H -0.054 -1.346 1.192
H 1.532 -1.941 -0.710
H 0.022 -2.854 -0.735
H -0.659 -1.510 -2.401

Harmonic vibrations (cm^-1): 57, 87, 98, 108, 174, 224, 280, 364, 389, 392, 442, 479, 568, 592, 711, 762, 833, 884, 917, 962, 1012, 1024, 1076, 1099, 1130, 1176, 1194, 1235, 1250, 1273, 1335, 1336, 1389, 1399, 1416, 1421, 1469, 1506, 1852, 2298, 3043, 3062, 3083, 3090, 3104, 3117, 3609, 3819
Zero-point energy: 371.7 kJ/mol
Entropy at 298.15 K (vibrations below 60 cm^-1 counted as 60): 413.5 J/(mol K)
Rotational constants (GHz): 2.463, 0.800, 0.695